Conformers (calculated, gas phase, atoms numbered as in the SMILES, hydrogens last, from a machine-learned potential, ±0.004 eV)

C=C(F)/C=C\C(N)=O

conformer,shape,energy above the lowest (eV)
1,C1-C2-C4-C5 180°; C4-C5-C6-N7 -69°; C5-C6-N7-H13 172°,0.000
2,C1-C2-C4-C5 4°; C4-C5-C6-N7 177°; C5-C6-N7-H13 -8°,0.024
3,C1-C2-C4-C5 36°; C4-C5-C6-N7 72°; C5-C6-N7-H13 -15°,0.032

14
C=C(F)/C=C\C(N)=O conformer 1, 0.000 eV
C -1.0188 1.4432 -1.9713
C -0.3793 0.7720 -1.0157
F 0.7945 0.1793 -1.3076
C -0.8292 0.6181 0.3551
C -0.2318 -0.0484 1.3521
C 1.0717 -0.7868 1.3444
N 1.1169 -1.9322 0.6123
O 1.9841 -0.4173 2.0563
H -0.6070 1.5188 -2.9645
H -1.9575 1.9214 -1.7450
H -1.7478 1.1465 0.5724
H -0.6799 0.0008 2.3354
H 2.0229 -2.3561 0.5115
H 0.4611 -2.0591 -0.1354

14
C=C(F)/C=C\C(N)=O conformer 2, 0.024 eV
C -0.2224 1.8708 1.3891
C 0.8519 1.5916 0.6551
F 1.8817 2.4809 0.6769
C 1.2001 0.4754 -0.2137
C 0.5474 -0.6261 -0.6276
C -0.8234 -1.0908 -0.3102
N -1.1703 -2.2311 -0.9711
O -1.5910 -0.5529 0.4685
H -0.2340 2.7830 1.9657
H -1.0539 1.1898 1.3960
H 2.2061 0.5849 -0.6007
H 1.1056 -1.2718 -1.2943
H -0.5926 -2.6307 -1.6839
H -2.1053 -2.5730 -0.8498

14
C=C(F)/C=C\C(N)=O conformer 3, 0.032 eV
C -1.5018 -0.0538 -1.1352
C -1.4501 0.5234 0.0599
F -2.2086 1.6159 0.3033
C -0.6942 0.1086 1.2399
C 0.5241 -0.4415 1.2300
C 1.3464 -0.7101 0.0083
N 1.8642 0.3874 -0.5995
O 1.5720 -1.8463 -0.3617
H -2.1244 0.3581 -1.9133
H -0.9314 -0.9494 -1.3225
H -1.2037 0.2510 2.1844
H 0.9582 -0.7969 2.1546
H 1.5198 1.2999 -0.3684
H 2.3293 0.2537 -1.4798

C=C(F)/C=C/OC

conformer,shape,energy above the lowest (eV)
1,C1-C2-C4-C5 -180°; C4-C5-O6-C7 0°,0.000
2,C1-C2-C4-C5 180°; C4-C5-O6-C7 176°,0.074
3,C1-C2-C4-C5 38°; C4-C5-O6-C7 0°,0.098
4,C1-C2-C4-C5 37°; C4-C5-O6-C7 -171°,0.192

14
C=C(F)/C=C/OC conformer 1, 0.000 eV
C 1.4533 1.4809 -1.8419
C 0.3736 1.3377 -1.0763
F -0.5684 2.3047 -1.0958
C 0.0690 0.2336 -0.1899
C -1.0595 0.2023 0.5354
O -1.4486 -0.7638 1.3875
C -0.5666 -1.8631 1.5272
H 1.5760 2.3511 -2.4654
H 2.2131 0.7169 -1.8353
H 0.8012 -0.5575 -0.1495
H -1.7855 0.9992 0.4872
H -1.0306 -2.5363 2.2389
H -0.4293 -2.3714 0.5717
H 0.4024 -1.5343 1.9061

14
C=C(F)/C=C/OC conformer 2, 0.074 eV
C -0.7421 -2.8901 -0.9560
C -0.6320 -1.5667 -0.8568
F -1.2065 -0.7952 -1.8070
C 0.0480 -0.8189 0.1750
C 0.0999 0.5178 0.1750
O 0.7295 1.1963 1.1583
C 0.7658 2.6014 0.9600
H -0.2898 -3.5169 -0.2054
H -1.2784 -3.3389 -1.7757
H 0.5241 -1.3806 0.9653
H -0.3649 1.1094 -0.6044
H 1.2431 3.0258 1.8363
H 1.3460 2.8518 0.0714
H -0.2428 3.0049 0.8641

14
C=C(F)/C=C/OC conformer 3, 0.098 eV
C 1.4882 -1.2049 1.8613
C 0.2440 -0.8343 1.5759
F -0.7498 -1.1742 2.4293
C -0.2477 -0.0781 0.4321
C 0.2657 -0.2740 -0.7902
O -0.0526 0.3728 -1.9247
C -1.0425 1.3808 -1.8086
H 2.2990 -0.8848 1.2286
H 1.6940 -1.8141 2.7267
H -1.0504 0.6198 0.6182
H 1.0259 -1.0216 -0.9676
H -1.1618 1.8032 -2.7998
H -0.7234 2.1548 -1.1095
H -1.9884 0.9546 -1.4716

14
C=C(F)/C=C/OC conformer 4, 0.192 eV
C 1.7427 -1.0966 -1.6263
C 1.2222 0.1272 -1.6558
F 1.8541 1.0855 -2.3714
C 0.0190 0.6255 -1.0092
C -0.3389 0.2168 0.2113
O -1.4923 0.6167 0.7868
C -1.6160 0.2476 2.1523
H 2.6800 -1.3047 -2.1168
H 1.2159 -1.8896 -1.1225
H -0.5785 1.3556 -1.5374
H 0.2793 -0.4632 0.7891
H -2.5845 0.6055 2.4835
H -1.5711 -0.8365 2.2643
H -0.8318 0.7103 2.7521

C=C(F)/C=C/OC(F)(F)F

conformer,shape,energy above the lowest (eV)
1,C1-C2-C4-C5 -180°; C4-C5-O6-C7 -178°; C5-O6-C7-F8 179°,0.000
2,C1-C2-C4-C5 -180°; C4-C5-O6-C7 0°; C5-O6-C7-F8 61°,0.052
3,C1-C2-C4-C5 38°; C4-C5-O6-C7 -170°; C5-O6-C7-F8 180°,0.122
4,C1-C2-C4-C5 41°; C4-C5-O6-C7 2°; C5-O6-C7-F8 -61°,0.176

14
C=C(F)/C=C/OC(F)(F)F conformer 1, 0.000 eV
C -3.0036 -0.8361 -0.3948
C -1.8853 -0.3157 0.1033
F -1.9330 0.3489 1.2755
C -0.5617 -0.3762 -0.4799
C 0.4912 0.1837 0.1107
O 1.7281 0.0957 -0.4954
C 2.7501 0.6519 0.1897
F 3.8492 0.4749 -0.5113
F 2.9093 0.0952 1.3898
F 2.5693 1.9575 0.3855
H -2.9713 -1.3697 -1.3302
H -3.9392 -0.7314 0.1296
H -0.4495 -0.8953 -1.4201
H 0.4462 0.7164 1.0477

14
C=C(F)/C=C/OC(F)(F)F conformer 2, 0.052 eV
C 0.9942 -0.8882 -2.4827
C 1.1822 -0.2293 -1.3426
F 2.3735 0.3543 -1.1055
C 0.2136 -0.0577 -0.2776
C 0.5167 0.6299 0.8237
O -0.2947 0.8745 1.9111
C -1.5536 0.3862 1.9350
F -1.5839 -0.9434 1.8682
F -2.0991 0.7609 3.0737
F -2.2986 0.8531 0.9347
H 1.7812 -0.9600 -3.2153
H 0.0418 -1.3543 -2.6738
H -0.7505 -0.5147 -0.4319
H 1.4773 1.0888 0.9830

14
C=C(F)/C=C/OC(F)(F)F conformer 3, 0.122 eV
C -0.7228 -2.5460 -0.1925
C -1.2239 -1.4793 -0.8055
F -1.9850 -1.6423 -1.9067
C -1.0763 -0.0753 -0.4414
C 0.0696 0.4003 0.0337
O 0.1404 1.7160 0.4436
C 1.3802 2.1741 0.7199
F 1.2728 3.4311 1.0906
F 1.9600 1.4832 1.7027
F 2.1879 2.1012 -0.3365
H -0.1670 -2.4236 0.7220
H -0.8814 -3.5340 -0.5935
H -1.9249 0.5806 -0.5779
H 0.9705 -0.1858 0.1416

14
C=C(F)/C=C/OC(F)(F)F conformer 4, 0.176 eV
C -1.1866 2.4018 -0.3349
C -0.0106 1.8508 -0.0572
F 1.0774 2.6372 0.0727
C 0.3050 0.4405 0.1513
C -0.2504 -0.4881 -0.6242
O -0.1038 -1.8551 -0.5464
C 0.6561 -2.3956 0.4329
F 1.9250 -2.0001 0.3658
F 0.2055 -2.0946 1.6480
F 0.6160 -3.7032 0.2816
H -1.2685 3.4637 -0.5019
H -2.0687 1.7851 -0.3762
H 1.0122 0.2048 0.9319
H -0.9085 -0.2473 -1.4432

C=C(F)/C=C\OC(F)(F)F

conformer,shape,energy above the lowest (eV)
1,C1-C2-C4-C5 -2°; C4-C5-O6-C7 -178°; C5-O6-C7-F8 180°,0.000
2,C1-C2-C4-C5 180°; C4-C5-O6-C7 176°; C5-O6-C7-F8 179°,0.024

14
C=C(F)/C=C\OC(F)(F)F conformer 1, 0.000 eV
C 1.3288 -1.8120 -0.1562
C 1.8777 -0.6034 -0.0611
F 3.2257 -0.5016 -0.0977
C 1.2639 0.7067 0.0834
C -0.0338 1.0050 0.1195
O -0.9956 0.0207 0.0257
C -2.2767 0.4535 0.0228
F -3.0558 -0.6017 -0.0788
F -2.5236 1.2734 -0.9967
F -2.5836 1.1112 1.1393
H 0.2605 -1.9272 -0.1293
H 1.9635 -2.6771 -0.2618
H 1.9473 1.5380 0.1660
H -0.3982 2.0145 0.2250

14
C=C(F)/C=C\OC(F)(F)F conformer 2, 0.024 eV
C 1.5813 -1.1218 -2.3341
C 1.0009 -0.4195 -1.3622
F 1.2824 0.8856 -1.2330
C 0.0588 -0.9535 -0.3980
C -0.5559 -0.3237 0.6038
O -0.3511 1.0100 0.8803
C -1.1101 1.5116 1.8773
F -0.7829 2.7744 2.0394
F -2.4127 1.4352 1.6018
F -0.9183 0.8653 3.0288
H 1.3556 -2.1702 -2.4381
H 2.2714 -0.6545 -3.0173
H -0.1762 -2.0013 -0.5068
H -1.2432 -0.8377 1.2582

C=C(F)/C=C/c1ccc(C#N)cc1

conformer,shape,energy above the lowest (eV)
1,C1-C2-C4-C5 180°; C4-C5-C6-C7 0°,0.000
2,C1-C2-C4-C5 27°; C4-C5-C6-C7 11°,0.131

C=C(F)/C=C\c1ccc(C(F)(F)F)cc1

conformer,shape,energy above the lowest (eV)
1,C1-C2-C4-C5 -173°; C4-C5-C6-C7 43°; C8-C9-C10-F11 -141°,0.000
2,C1-C2-C4-C5 -175°; C4-C5-C6-C7 44°; C8-C9-C10-F11 49°,0.001
3,C1-C2-C4-C5 -36°; C4-C5-C6-C7 -49°; C8-C9-C10-F11 29°,0.046